**Calculated vibrations (isolated molecules, harmonic)**

**C#C[C@@](C)(c1cccc2c1CCO2)[C@H](Br)N(C)C/C=N\O, C16H19BrN2O2**

Frequencies (harmonic, cm-1): 6, 17, 29, 54, 66, 82, 122, 129, 137, 142, 154, 166, 186, 213, 223, 226, 245, 250, 264, 282, 306, 351, 375, 402, 416, 421, 461, 486, 502, 527, 558, 560, 623, 634, 643, 651, 657, 677, 686, 730, 747, 800, 809, 840, 858, 886, 892, 906, 922, 957, 977, 986, 993, 999, 1041, 1070, 1083, 1091, 1102, 1109, 1137, 1150, 1170, 1174, 1190, 1202, 1225, 1235, 1251, 1269, 1280, 1291, 1312, 1317, 1348, 1349, 1393, 1397, 1404, 1407, 1423, 1467, 1478, 1488, 1490, 1493, 1498, 1505, 1515, 1518, 1526, 1632, 1654, 1715, 2170, 3002, 3039, 3047, 3047, 3056, 3087, 3117, 3118, 3126, 3138, 3144, 3145, 3152, 3172, 3191, 3216, 3220, 3459, 3846
Zero-point energy: 850.1 kJ/mol
Entropy at 298.15 K (vibrations below 60 cm^-1 counted as 60): 635.1 J/(mol K)
Rotational constants (GHz): 0.314, 0.208, 0.173

**O=[N+]([O-])c1ccc2c(F)c[nH]c2c1, C8H5FN2O2**

Frequencies (harmonic, cm-1): 52, 88, 179, 211, 255, 264, 299, 366, 418, 426, 480, 545, 587, 601, 605, 618, 746, 752, 767, 794, 796, 839, 845, 901, 952, 978, 1082, 1096, 1112, 1153, 1252, 1270, 1322, 1361, 1381, 1400, 1461, 1494, 1530, 1584, 1617, 1648, 1674, 3210, 3229, 3242, 3282, 3695
Zero-point energy: 325.8 kJ/mol
Entropy at 298.15 K (vibrations below 60 cm^-1 counted as 60): 410.3 J/(mol K)
Rotational constants (GHz): 2.221, 0.472, 0.389